**Reaction thermochemistry, computed (isolated molecules, 298.15 K, machine-learned potential, ±1 kcal/mol)**

| reaction | ΔH (kcal/mol) | ΔG (kcal/mol) |
| --- | --- | --- |
| CC(=O)Nc1cc2ccc([N+](=O)[O-])c(C(=O)O)c2[nH]1 + O ⇌ CC(=O)Nc1cc2cccc(C(=O)O)c2[nH]1 + O[N+](=O)[O-] | 23.2 | 21.6 |
| CC(=O)Nc1cc2ccc([N+](=O)[O-])c(C(C)(C)C)c2[nH]1 + O ⇌ CC(=O)Nc1cc2cccc(C(C)(C)C)c2[nH]1 + O[N+](=O)[O-] | 23.0 | 21.4 |
| CC(=O)Nc1[nH]c2c(C(F)(F)F)cccc2c1Cl + Cl ⇌ CC(=O)Nc1cc2cccc(C(F)(F)F)c2[nH]1 + ClCl | 28.9 | 28.6 |